# Reaction enthalpies from bond strengths, computed (gas phase, 298.15 K, bond dissociation enthalpies in kJ/mol, ±2 kJ/mol)

COc1cc(O)ns1 + CCl -> C + COc1snc(O)c1Cl: ΔH -1.9 kJ/mol
  broken: H-C in COc1cc(O)ns1 493.6, C-Cl in CCl 349.7
  formed: H-C in C 438.0, C-Cl in COc1snc(O)c1Cl 407.2